# Geometry and vibrations of O=C(Nc1c[nH]nn1)[C@@H]1CC[C@@H](F)C[C@@H]1B(O)O, C9H14BFN4O3 (calculated, gas phase, Å, at the energy minimum)

32
C9H14BFN4O3
O 0.01 -1.68 0.85
C -0.44 -1.00 -0.06
N -1.46 -1.44 -0.83
C -2.09 -2.67 -0.66
C -1.87 -3.69 0.24
N -2.81 -4.60 -0.12
N -3.54 -4.19 -1.16
N -3.10 -3.01 -1.49
C 0.09 0.37 -0.43
C 1.56 0.29 -0.87
C 2.25 1.66 -0.79
C 1.26 2.78 -1.01
F 0.68 2.60 -2.28
C 0.14 2.80 0.04
C -0.06 1.42 0.70
B 0.88 1.22 1.98
O 1.28 2.35 2.63
O 1.28 0.02 2.47
H -1.81 -0.88 -1.58
H -1.18 -3.81 1.05
H -3.00 -5.49 0.29
H -0.49 0.73 -1.28
H 1.61 -0.09 -1.89
H 2.09 -0.42 -0.23
H 2.69 1.81 0.20
H 3.05 1.73 -1.51
H 1.76 3.75 -1.05
H -0.77 3.12 -0.47
H 0.38 3.54 0.80
H -1.09 1.38 1.08
H 1.78 2.13 3.42
H 0.92 -0.73 1.96

Vibrational wavenumbers, cm⁻¹: 17, 55, 63, 76, 91, 99, 128, 175, 204, 210, 228, 245, 314, 347, 366, 373, 393, 436, 467, 483, 554, 568, 589, 608, 646, 682, 710, 723, 728, 762, 779, 800, 806, 830, 879, 893, 908, 939, 973, 987, 996, 1031, 1037, 1051, 1058, 1071, 1077, 1099, 1136, 1144, 1170, 1182, 1211, 1223, 1250, 1269, 1278, 1292, 1312, 1337, 1343, 1356, 1364, 1382, 1386, 1397, 1417, 1427, 1444, 1486, 1488, 1493, 1508, 1585, 1634, 1708, 3006, 3042, 3049, 3058, 3060, 3088, 3101, 3114, 3120, 3329, 3519, 3638, 3671, 3849
Zero-point energy: 672.4 kJ/mol
Entropy at 298.15 K (vibrations below 60 cm^-1 counted as 60): 536.4 J/(mol K)
Rotational constants (GHz): 0.802, 0.220, 0.189